Calculated vibrations (gas phase, harmonic)

**O/N=C/[C@@H]1CC[C@@H](Oc2ccc3cnnnc3c2)CCN1, C14H17N5O2**

Frequencies (harmonic, cm-1): 24, 38, 40, 68, 102, 108, 145, 154, 176, 210, 218, 236, 278, 296, 333, 341, 355, 390, 396, 415, 422, 454, 469, 473, 520, 525, 544, 568, 596, 660, 687, 698, 727, 750, 782, 807, 808, 838, 846, 880, 890, 893, 911, 937, 953, 959, 974, 980, 989, 997, 1036, 1054, 1059, 1073, 1094, 1144, 1155, 1170, 1181, 1190, 1200, 1219, 1246, 1268, 1276, 1281, 1300, 1306, 1309, 1329, 1348, 1352, 1371, 1374, 1398, 1404, 1411, 1426, 1429, 1441, 1457, 1482, 1492, 1497, 1502, 1514, 1516, 1588, 1627, 1663, 1703, 3002, 3024, 3035, 3038, 3043, 3047, 3078, 3090, 3091, 3098, 3132, 3164, 3188, 3211, 3227, 3526, 3840
Zero-point energy: 8.405 eV
Entropy at 298.15 K (vibrations below 60 cm^-1 counted as 60): 568.7 J/(mol K)
Rotational constants (GHz): 0.506, 0.150, 0.119

**O/N=C/[C@@H]1CC[C@H](Oc2ccc3cnnnc3c2)CCN1, C14H17N5O2**

Frequencies (harmonic, cm-1): 28, 36, 50, 65, 107, 118, 148, 168, 172, 188, 219, 240, 272, 313, 327, 348, 369, 391, 396, 419, 428, 460, 472, 497, 522, 536, 538, 567, 605, 661, 687, 697, 749, 786, 796, 806, 809, 838, 868, 879, 891, 914, 923, 943, 948, 959, 978, 988, 989, 997, 1027, 1046, 1063, 1086, 1115, 1131, 1145, 1170, 1182, 1201, 1210, 1221, 1255, 1270, 1281, 1285, 1298, 1306, 1309, 1333, 1352, 1361, 1372, 1380, 1387, 1407, 1413, 1422, 1430, 1446, 1457, 1483, 1491, 1502, 1510, 1515, 1517, 1587, 1626, 1662, 1708, 2921, 2944, 3014, 3027, 3046, 3061, 3079, 3090, 3099, 3109, 3123, 3163, 3187, 3209, 3228, 3541, 3844
Zero-point energy: 8.416 eV
Entropy at 298.15 K (vibrations below 60 cm^-1 counted as 60): 566.2 J/(mol K)
Rotational constants (GHz): 0.637, 0.132, 0.112

**O/N=C/[C@@H]1CC[C@@H](Oc2nnc[nH]2)[C@H]([C@H](O)c2ccccc2)C1, C16H20N4O3**

Frequencies (harmonic, cm-1): 29, 35, 39, 52, 72, 76, 88, 114, 138, 151, 185, 197, 219, 236, 263, 279, 292, 313, 379, 388, 404, 409, 411, 428, 438, 466, 488, 498, 520, 583, 626, 630, 663, 678, 696, 708, 714, 730, 769, 776, 804, 828, 844, 862, 880, 901, 921, 936, 950, 958, 962, 990, 993, 1006, 1012, 1018, 1021, 1044, 1050, 1060, 1073, 1078, 1091, 1098, 1114, 1133, 1156, 1164, 1172, 1188, 1196, 1221, 1249, 1255, 1269, 1282, 1286, 1300, 1311, 1325, 1339, 1343, 1354, 1362, 1371, 1378, 1388, 1404, 1406, 1415, 1442, 1470, 1478, 1484, 1491, 1499, 1507, 1534, 1560, 1621, 1633, 1655, 1704, 2988, 3002, 3016, 3029, 3034, 3058, 3076, 3079, 3095, 3100, 3110, 3159, 3180, 3190, 3203, 3218, 3280, 3612, 3678, 3841
Zero-point energy: 9.668 eV
Entropy at 298.15 K (vibrations below 60 cm^-1 counted as 60): 616.0 J/(mol K)
Rotational constants (GHz): 0.292, 0.190, 0.132

**O/N=C/[C@@H]1CC[C@@H](S)CN(/C=N/O)C1, C8H15N3O2S**

Frequencies (harmonic, cm-1): 44, 54, 58, 92, 157, 166, 181, 205, 227, 231, 259, 281, 301, 313, 342, 378, 395, 409, 410, 446, 476, 483, 572, 596, 669, 696, 806, 873, 876, 901, 921, 953, 965, 966, 978, 1002, 1029, 1038, 1082, 1127, 1138, 1151, 1193, 1217, 1238, 1266, 1280, 1292, 1297, 1307, 1343, 1350, 1352, 1368, 1385, 1397, 1410, 1411, 1447, 1477, 1482, 1493, 1496, 1507, 1698, 1703, 2678, 3007, 3030, 3038, 3048, 3051, 3055, 3075, 3086, 3098, 3100, 3113, 3136, 3843, 3856
Zero-point energy: 6.501 eV
Entropy at 298.15 K (vibrations below 60 cm^-1 counted as 60): 510.5 J/(mol K)
Rotational constants (GHz): 0.941, 0.322, 0.268

**O/N=C\N1C[C@@H](S)CC[C@@H](/C=N/O)C1, C8H15N3O2S**

Frequencies (harmonic, cm-1): 29, 48, 74, 91, 105, 148, 175, 194, 232, 252, 266, 280, 292, 355, 362, 384, 394, 411, 440, 450, 480, 554, 604, 645, 735, 779, 798, 853, 874, 890, 916, 921, 946, 953, 963, 970, 995, 1039, 1081, 1091, 1134, 1146, 1170, 1203, 1246, 1273, 1285, 1290, 1316, 1331, 1342, 1352, 1362, 1374, 1393, 1397, 1411, 1424, 1435, 1442, 1485, 1493, 1499, 1512, 1700, 1725, 2690, 3021, 3036, 3037, 3048, 3059, 3079, 3093, 3095, 3103, 3106, 3161, 3177, 3844, 3855
Zero-point energy: 6.522 eV
Entropy at 298.15 K (vibrations below 60 cm^-1 counted as 60): 509.2 J/(mol K)
Rotational constants (GHz): 0.601, 0.483, 0.304

**O/N=C\[C@@H]1CC[C@@H](S)CN(/C=N/O)C1, C8H15N3O2S**

Frequencies (harmonic, cm-1): 40, 63, 67, 74, 152, 168, 183, 197, 220, 233, 271, 281, 299, 308, 327, 347, 409, 418, 449, 481, 505, 521, 596, 655, 682, 760, 810, 861, 875, 886, 904, 922, 954, 958, 966, 984, 1009, 1037, 1072, 1110, 1124, 1146, 1204, 1223, 1250, 1256, 1278, 1291, 1301, 1329, 1338, 1343, 1350, 1377, 1385, 1387, 1401, 1407, 1418, 1466, 1482, 1494, 1499, 1508, 1694, 1700, 2686, 3014, 3027, 3034, 3050, 3062, 3066, 3078, 3094, 3111, 3119, 3129, 3162, 3842, 3858
Zero-point energy: 6.511 eV
Entropy at 298.15 K (vibrations below 60 cm^-1 counted as 60): 509.1 J/(mol K)
Rotational constants (GHz): 0.781, 0.397, 0.302